**Bond dissociation enthalpy by substituent, calculated (gas phase, 298.15 K, from a machine-learned potential, ±0.4 kcal/mol)**

substituent	molecule	product	bond dissociation enthalpy (kcal/mol)
chloro	CN1CCC(Cl)C1	CN1[CH]C(Cl)CC1 + [H]	87.6
nitro	CN1CCC([N+](=O)[O-])C1	CN1[CH]C([N+](=O)[O-])CC1 + [H]	88.6
acetoxy	CC(=O)OC1CCN(C)C1	CC(=O)OC1[CH]N(C)CC1 + [H]	88.9
methylsulfonyl	CN1CCC(S(C)(=O)=O)C1	CN1[CH]C(S(C)(=O)=O)CC1 + [H]	89.5
formyl	CN1CCC(C=O)C1	CN1[CH]C(C=O)CC1 + [H]	89.7
methoxycarbonyl	COC(=O)C1CCN(C)C1	COC(=O)C1[CH]N(C)CC1 + [H]	90.1
phenyl	CN1CCC(c2ccccc2)C1	CN1[CH]C(c2ccccc2)CC1 + [H]	90.6
aminomethyl	CN1CCC(CN)C1	CN1[CH]C(CN)CC1 + [H]	90.7
methyl	CC1CCN(C)C1	CC1[CH]N(C)CC1 + [H]	90.7
isopropyl	CC(C)C1CCN(C)C1	CC(C)C1[CH]N(C)CC1 + [H]	90.8
dimethylamino	CN1CCC(N(C)C)C1	CN1[CH]C(N(C)C)CC1 + [H]	90.8
carboxy	CN1CCC(C(=O)O)C1	CN1[CH]C(C(=O)O)CC1 + [H]	90.9
vinyl	C=CC1CCN(C)C1	C=CC1[CH]N(C)CC1 + [H]	91.0
cyclopropyl	CN1CCC(C2CC2)C1	CN1[CH]C(C2CC2)CC1 + [H]	91.0
amino	CN1CCC(N)C1	CN1[CH]C(N)CC1 + [H]	91.2
acetamido	CC(=O)NC1CCN(C)C1	CC(=O)NC1[CH]N(C)CC1 + [H]	91.2
cyano	CN1CCC(C#N)C1	CN1[CH]C(C#N)CC1 + [H]	91.4
hydroxy	CN1CCC(O)C1	CN1[CH]C(O)CC1 + [H]	92.1
carbamoyl	CN1CCC(C(N)=O)C1	CN1[CH]C(C(N)=O)CC1 + [H]	92.4
hydroxymethyl	CN1CCC(CO)C1	CN1[CH]C(CO)CC1 + [H]	92.6